Geometry and vibrations, calculated (gas phase, Å, at the energy minimum)

FC(F)/C=C/C=C\C=C\Oc1ccccc1, C13H12F2O

28
FC(F)/C=C/C=C\C=C\Oc1ccccc1 C13H12F2O
C -0.5514 -0.4391 -0.2473
H 1.0115 4.7307 2.4180
C 1.2508 1.3709 2.2135
C 2.0772 1.1263 3.3042
H 2.4614 4.3192 4.3802
C -1.8483 -0.4597 -0.8833
C -1.3347 -2.1188 -2.6623
H -2.6021 0.1863 -0.4476
H -1.0622 0.9791 1.2633
H -3.2143 -1.1116 -2.3293
H -2.7382 -2.7971 -4.1028
H 3.1536 2.0036 4.9285
C 1.3059 3.7228 2.6737
C -2.2016 -1.1989 -1.9566
C 0.8677 2.6643 1.8816
F -0.7010 -3.4627 -5.7223
O 0.8806 0.2739 1.4699
F -1.2982 -5.0552 -4.3611
H 0.2556 -1.0532 -0.6220
H 0.2583 2.8479 1.0085
H 0.1942 -3.7944 -3.9745
C -0.3151 0.3274 0.8245
C 2.1238 3.4930 3.7718
H -0.3107 -2.2212 -2.3217
C 2.5128 2.1915 4.0789
H 2.3620 0.1088 3.5286
C -0.8079 -3.7837 -4.4017
C -1.7293 -2.8501 -3.7126

Harmonic vibrations (cm^-1): 18, 33, 36, 51, 78, 106, 151, 175, 179, 224, 257, 298, 362, 384, 406, 420, 483, 493, 526, 542, 592, 613, 624, 697, 705, 771, 779, 834, 839, 862, 867, 913, 938, 978, 983, 1002, 1007, 1018, 1035, 1044, 1078, 1097, 1099, 1156, 1166, 1173, 1189, 1195, 1248, 1271, 1284, 1286, 1325, 1333, 1350, 1356, 1371, 1408, 1466, 1492, 1530, 1630, 1641, 1649, 1701, 1706, 3097, 3152, 3161, 3164, 3177, 3180, 3187, 3194, 3198, 3204, 3210, 3216
Zero-point energy: 136.8 kcal/mol
Entropy at 298.15 K (vibrations below 60 cm^-1 counted as 60): 521.5 J/(mol K)
Rotational constants (GHz): 1.761, 0.120, 0.117

F/C=C/C=C/C=C/F, C6H6F2

14
F/C=C/C=C/C=C/F C6H6F2
C 2.8412 0.7291 0.7890
C 0.5167 0.4016 0.1573
H 2.7805 1.8056 0.8521
C 1.8411 -0.0897 0.4677
C -2.8420 -0.7301 -0.7848
C -1.8407 0.0903 -0.4715
F 4.0631 0.2599 1.0756
H 2.0280 -1.1555 0.4398
F -4.0647 -0.2623 -1.0693
C -0.5157 -0.3999 -0.1621
H -2.0275 1.1563 -0.4484
H 0.3618 1.4748 0.1888
H -0.3600 -1.4731 -0.1932
H -2.7819 -1.8070 -0.8411

Harmonic vibrations (cm^-1): 63, 83, 176, 181, 222, 318, 320, 414, 420, 569, 601, 809, 834, 875, 914, 937, 1002, 1114, 1142, 1177, 1188, 1241, 1263, 1321, 1330, 1340, 1372, 1649, 1709, 1709, 3148, 3154, 3185, 3186, 3214, 3214
Zero-point energy: 64.9 kcal/mol
Entropy at 298.15 K (vibrations below 60 cm^-1 counted as 60): 371.2 J/(mol K)
Rotational constants (GHz): 22.312, 0.500, 0.489

F\C=C/C=C/C=C/F, C6H6F2

14
F\C=C/C=C/C=C/F C6H6F2
H 0.8631 1.2352 -0.3064
H -0.8673 -1.2242 0.2699
H 0.4936 -0.5246 2.2466
F 2.1877 0.9741 3.4495
H -0.4824 0.5479 -2.2690
C 0.8922 0.2794 1.6415
H -2.1151 -0.9618 -3.2910
C 1.7806 1.1123 2.1808
C -0.8873 -0.2585 -1.6729
H 2.2473 1.9481 1.6803
C 0.4463 0.4181 0.2732
C -1.7725 -1.0537 -2.2728
C -0.4476 -0.4069 -0.3032
F -2.3386 -2.0856 -1.6266

Harmonic vibrations (cm^-1): 73, 86, 136, 193, 218, 330, 339, 422, 512, 570, 730, 773, 825, 877, 914, 930, 1004, 1014, 1124, 1166, 1185, 1238, 1262, 1316, 1328, 1347, 1425, 1644, 1704, 1707, 3147, 3177, 3187, 3192, 3214, 3238
Zero-point energy: 65.1 kcal/mol
Entropy at 298.15 K (vibrations below 60 cm^-1 counted as 60): 377.1 J/(mol K)
Rotational constants (GHz): 10.294, 0.577, 0.546

F/C=C/C=C/C=C/Oc1ccccc1, C12H11FO

25
F/C=C/C=C/C=C/Oc1ccccc1 C12H11FO
H -0.7282 1.0582 -2.2218
C 0.2586 -0.2759 3.6689
H 1.0635 0.4065 3.8992
H -0.9181 0.5223 0.1920
H -0.2273 -0.7165 5.7024
H 2.1422 0.9084 -3.2686
C -1.0760 -1.3982 1.9932
C 0.4893 1.4285 -4.5778
F 0.6639 1.9144 -6.8505
H 1.9781 0.3647 -0.8324
C -0.4679 -0.9087 4.6666
C -0.0547 -0.5204 2.3362
H -1.2883 -1.6132 0.9562
H -2.5965 -2.7034 2.7421
H -0.5795 1.5894 -4.6410
C 0.1566 0.3821 0.1895
C -1.5060 -1.7782 4.3405
C 1.0688 1.0614 -3.3053
C 1.2234 1.5750 -5.6795
H 2.2931 1.4435 -5.7498
O 0.7237 0.1169 1.4009
H -2.0720 -2.2661 5.1202
C 0.3452 0.9022 -2.1807
C -1.8020 -2.0200 3.0059
C 0.9101 0.5271 -0.9064

Harmonic vibrations (cm^-1): 25, 36, 66, 76, 113, 177, 203, 216, 236, 286, 326, 397, 418, 421, 444, 501, 555, 590, 624, 632, 704, 770, 810, 833, 838, 852, 879, 911, 918, 945, 981, 1000, 1004, 1018, 1044, 1098, 1118, 1143, 1171, 1176, 1189, 1190, 1242, 1266, 1278, 1319, 1327, 1330, 1340, 1354, 1378, 1492, 1530, 1640, 1643, 1654, 1705, 1708, 3143, 3151, 3165, 3180, 3182, 3186, 3194, 3205, 3210, 3215, 3216
Zero-point energy: 123.2 kcal/mol
Entropy at 298.15 K (vibrations below 60 cm^-1 counted as 60): 479.4 J/(mol K)
Rotational constants (GHz): 3.544, 0.163, 0.157

F/C=C/C=C/C=C\Oc1ccccc1, C12H11FO

25
F/C=C/C=C/C=C\Oc1ccccc1 C12H11FO
C 1.8856 -3.6954 2.2275
H -1.2872 3.7260 -1.1434
F -4.5991 3.5127 -3.3722
C 0.3171 1.8012 -0.1834
C 1.2128 -1.3832 2.0291
H -3.2578 4.6834 -2.4154
C 1.4907 -2.7406 0.0466
H 1.9486 0.8903 0.8454
C -0.8677 1.6708 -1.0000
C 1.0715 0.7720 0.2229
C -3.4915 3.6508 -2.6289
H -3.1291 1.6038 -2.5051
O 0.8110 -0.5032 -0.1932
H 0.9389 -0.4438 2.4870
H 2.1598 -4.5398 2.8425
H 1.5940 -2.3704 3.8889
H 2.0814 -4.7679 0.3760
C 1.1830 -1.5245 0.6470
C 1.8394 -3.8230 0.8413
C -1.5973 2.7229 -1.4182
H -1.1716 0.6685 -1.2765
H 1.4549 -2.8167 -1.0303
H 0.6317 2.7899 0.1223
C 1.5718 -2.4765 2.8136
C -2.7910 2.5929 -2.2234

Harmonic vibrations (cm^-1): 22, 35, 72, 78, 114, 160, 165, 228, 272, 305, 343, 416, 421, 428, 494, 514, 563, 583, 622, 703, 714, 769, 781, 823, 840, 863, 878, 912, 923, 939, 982, 1000, 1006, 1016, 1037, 1050, 1098, 1124, 1164, 1171, 1186, 1188, 1238, 1256, 1282, 1315, 1324, 1325, 1345, 1353, 1434, 1492, 1530, 1636, 1641, 1653, 1699, 1706, 3146, 3172, 3177, 3185, 3186, 3193, 3196, 3204, 3209, 3214, 3215
Zero-point energy: 123.4 kcal/mol
Entropy at 298.15 K (vibrations below 60 cm^-1 counted as 60): 478.0 J/(mol K)
Rotational constants (GHz): 2.216, 0.187, 0.181

F/C=C/C=C\C=C\Oc1ccccc1, C12H11FO

25
F/C=C/C=C\C=C\Oc1ccccc1 C12H11FO
C -1.6382 -1.5177 -1.3485
C 0.1288 1.8334 1.8184
F 3.8896 1.9475 4.8275
H -1.9088 -1.2647 -0.3337
C -0.0868 0.5385 -0.2242
C -2.4626 -2.3347 -2.1179
C -2.0959 -2.6964 -3.4070
H 1.6312 0.4819 0.9472
H -0.5947 -2.5173 -4.9332
H -2.7385 -3.3335 -3.9966
C 0.7718 2.2550 2.9268
H -3.3896 -2.6960 -1.6959
C 2.0996 1.8488 3.3382
C -0.4451 -1.0576 -1.8927
H -0.8661 2.2221 1.6364
C -0.0618 -1.4175 -3.1803
O 0.4347 -0.2700 -1.1901
H -1.0913 0.9030 -0.4069
H 2.6641 1.1424 2.7456
H 2.2133 3.0347 5.1293
C 2.6610 2.3263 4.4476
C 0.6396 0.9001 0.8393
H 0.2604 2.9579 3.5729
H 0.8749 -1.0478 -3.5705
C -0.8896 -2.2385 -3.9316

Harmonic vibrations (cm^-1): 19, 37, 62, 92, 110, 163, 199, 211, 250, 294, 310, 392, 420, 471, 508, 513, 550, 602, 624, 669, 704, 769, 776, 832, 838, 840, 864, 911, 923, 949, 981, 995, 1000, 1018, 1044, 1058, 1099, 1145, 1154, 1172, 1183, 1189, 1262, 1263, 1278, 1292, 1327, 1338, 1348, 1356, 1459, 1492, 1530, 1629, 1641, 1649, 1701, 1708, 3153, 3163, 3173, 3186, 3191, 3194, 3203, 3204, 3210, 3213, 3215
Zero-point energy: 123.4 kcal/mol
Entropy at 298.15 K (vibrations below 60 cm^-1 counted as 60): 478.1 J/(mol K)
Rotational constants (GHz): 2.543, 0.183, 0.177